Computed electron affinities of radicals (isolated molecules, 298.15 K, machine-learned potential, ±2 kJ/mol)

| radical | anion | electron affinity (kJ/mol) |
| --- | --- | --- |
| [C]#CCC(COC(F)(F)F)=NO | [C-]#CCC(COC(F)(F)F)=NO | 323 |
| C#CCC(COC(F)(F)F)=N[O] | C#CCC(COC(F)(F)F)=N[O-] | 226 |
| O=[N+]([O-])c1cccc2c1[N]C(Br)=C2 | O=[N+]([O-])c1cccc2cc(Br)[n-]c12 | 333 |
| N#C[C]1CC(CN)CO1 | N#C[C-]1CC(CN)CO1 | 96 |
| N#CC1CC(C[NH])CO1 | N#CC1CC(C[NH-])CO1 | 136 |
| O=C([N]c1ccnc2nn[nH]c12)C1NCCC2NCCC21F | O=C([N-]c1ccnc2nn[nH]c12)C1NCCC2NCCC21F | 378 |
| O=C(Nc1ccnc2c1[N]N=N2)C1NCCC2NCCC21F | O=C(Nc1ccnc2nn[n-]c12)C1NCCC2NCCC21F | 373 |
| O=C(Nc1ccnc2nn[nH]c12)[C]1NCCC2NCCC12F | O=C(Nc1ccnc2nn[nH]c12)[C-]1NCCC2NCCC12F | 242 |
| O=C(Nc1ccnc2nn[nH]c12)C1[N]CCC2NCCC21F | O=C(Nc1ccnc2nn[nH]c12)C1[N-]CCC2NCCC21F | 257 |
| O=C(Nc1ccnc2nn[nH]c12)C1NCCC2[N]CCC21F | O=C(Nc1ccnc2nn[nH]c12)C1NCCC2[N-]CCC21F | 146 |
| NCC[N]C(=O)c1cccc(CN)c1 | NCC[N-]C(=O)c1cccc(CN)c1 | 301 |
| [NH]Cc1cccc(C(=O)NCCN)c1 | [NH-]Cc1cccc(C(=O)NCCN)c1 | 132 |
| COC(=O)c1ccc([S])nn1 | COC(=O)c1ccc([S-])nn1 | 313 |